**Calculated deprotonation enthalpies (gas phase, 298.15 K, ±0.5 kcal/mol)**

**N#CCCC(=O)NCC(=O)O**

{"ion_formed": "N#CCCC(=O)NCC(=O)[O-]", "atom": "O", "deprotonation_enthalpy_kcal_per_mol": 326.3}
{"ion_formed": "N#CCCC(=O)[N-]CC(=O)O", "atom": "N", "deprotonation_enthalpy_kcal_per_mol": 332.3}
{"ion_formed": "N#CC[CH-]C(=O)NCC(=O)O", "atom": "C", "deprotonation_enthalpy_kcal_per_mol": 342.4}
{"ion_formed": "N#CCCC(=O)N[CH-]C(=O)O", "atom": "C", "deprotonation_enthalpy_kcal_per_mol": 349.6}
{"ion_formed": "N#C[CH-]CC(=O)NCC(=O)O", "atom": "C", "deprotonation_enthalpy_kcal_per_mol": 350.1}

**C#CC(C)O[N+](=O)[O-]**

{"ion_formed": "[C-]#CC(C)O[N+](=O)[O-]", "atom": "C", "deprotonation_enthalpy_kcal_per_mol": 364.8}

**Nc1[nH]nnc1CCO**

{"ion_formed": "Nc1[n-]nnc1CCO", "atom": "N", "deprotonation_enthalpy_kcal_per_mol": 335.6}
{"ion_formed": "[NH-]c1[nH]nnc1CCO", "atom": "N", "deprotonation_enthalpy_kcal_per_mol": 349.2}

**NCCC(=NO)Oc1ccccc1**

{"ion_formed": "NCCC(=N[O-])Oc1ccccc1", "atom": "O", "deprotonation_enthalpy_kcal_per_mol": 353.4}
{"ion_formed": "[NH-]CCC(=NO)Oc1ccccc1", "atom": "N", "deprotonation_enthalpy_kcal_per_mol": 384.3}

**CC(=O)NN1CCC(C#N)CC1=O**

{"ion_formed": "CC(=O)[N-]N1CCC(C#N)CC1=O", "atom": "N", "deprotonation_enthalpy_kcal_per_mol": 341.3}
{"ion_formed": "CC(=O)NN1CCC(C#N)[CH-]C1=O", "atom": "C", "deprotonation_enthalpy_kcal_per_mol": 351.8}
{"ion_formed": "CC(=O)NN1CC[C-](C#N)CC1=O", "atom": "C", "deprotonation_enthalpy_kcal_per_mol": 359.8}
{"ion_formed": "[CH2-]C(=O)NN1CCC(C#N)CC1=O", "atom": "C", "deprotonation_enthalpy_kcal_per_mol": 361.0}

**CCCNS(=O)(=O)c1cccc(C(C)=O)c1**

{"ion_formed": "CCC[N-]S(=O)(=O)c1cccc(C(C)=O)c1", "atom": "N", "deprotonation_enthalpy_kcal_per_mol": 337.6}
{"ion_formed": "[CH2-]C(=O)c1cccc(S(=O)(=O)NCCC)c1", "atom": "C", "deprotonation_enthalpy_kcal_per_mol": 351.7}